Distorted molecules: calculated positions (bohr) and forces (hartree/bohr, ±0.00018); atoms in the order of the SMILES, hydrogens last

**CC(=O)C/C=N\C(=O)CC1CCC1**

Energy above the relaxed shape: 0.1232 hartree

C1: at (4.012, 6.501, -0.486); force (0.0294, -0.1276, 0.0325)
C2: at (4.465, 5.444, 2.295); force (0.0126, 0.0280, -0.0748)
O3: at (5.331, 6.809, 3.854); force (0.0057, 0.0153, 0.0342)
C4: at (4.042, 2.717, 2.710); force (0.0022, 0.0341, 0.1196)
C5: at (1.607, 2.603, 4.308); force (0.0165, -0.0102, -0.0511)
N6: at (-0.462, 1.821, 3.488); force (-0.0402, -0.0183, 0.0075)
C7: at (-0.905, 0.758, 1.031); force (0.0232, -0.1588, 0.2210)
O8: at (-0.816, 1.886, -0.681); force (0.0017, 0.1608, -0.2354)
C9: at (-1.264, -2.157, 1.013); force (0.0051, 0.0214, 0.0593)
C10: at (-1.749, -3.095, -1.560); force (0.0053, -0.0118, -0.0292)
C11: at (-2.371, -6.046, -1.837); force (-0.0872, 0.0950, 0.0310)
C12: at (-4.317, -5.082, -3.879); force (0.0123, -0.0208, -0.0549)
C13: at (-4.400, -2.275, -2.983); force (0.0550, -0.1691, 0.1143)
H14: at (2.247, 5.775, -0.936); force (-0.0394, -0.0078, -0.0160)
H15: at (4.087, 8.347, -0.579); force (0.0104, 0.0928, -0.0048)
H16: at (5.334, 5.401, -1.766); force (-0.0099, 0.0204, 0.0143)
H17: at (5.520, 2.237, 4.156); force (-0.0064, -0.0037, -0.0199)
H18: at (4.048, 1.625, 1.194); force (-0.0021, -0.0472, -0.0677)
H19: at (1.660, 3.415, 6.105); force (0.0050, 0.0134, 0.0283)
H20: at (-2.863, -2.414, 2.446); force (0.0189, -0.0083, -0.0209)
H21: at (0.544, -2.964, 1.941); force (-0.0283, 0.0090, -0.0143)
H22: at (-0.103, -2.643, -2.829); force (-0.0165, -0.0020, 0.0107)
H23: at (-3.481, -6.612, -0.069); force (0.0143, 0.0052, -0.0238)
H24: at (-1.011, -7.324, -2.150); force (0.0513, -0.0428, -0.0199)
H25: at (-3.536, -5.259, -5.986); force (-0.0150, 0.0027, 0.0463)
H26: at (-6.067, -6.145, -3.770); force (-0.0056, 0.0033, -0.0070)
H27: at (-4.320, -0.810, -3.976); force (0.0033, 0.1171, -0.0920)
H28: at (-5.680, -2.219, -1.452); force (-0.0215, 0.0098, 0.0126)

**NC/N=C/F**

Energy above the relaxed shape: 0.0234 hartree

N1: at (-2.583, 1.715, 0.595); force (-0.0366, 0.1165, -0.0100)
C2: at (-1.280, -0.386, 0.705); force (0.0603, -0.1219, 0.0271)
N3: at (0.501, -0.899, -1.360); force (0.0546, 0.0092, -0.0052)
C4: at (2.871, -1.001, -0.840); force (-0.0366, 0.0093, 0.0278)
F5: at (4.543, -1.174, -2.703); force (0.0014, -0.0041, 0.0050)
H6: at (-3.616, 1.827, -1.022); force (0.0023, 0.0033, 0.0059)
H7: at (-1.496, 3.384, 0.756); force (-0.0185, -0.0300, -0.0040)
H8: at (-0.240, -0.700, 2.516); force (-0.0068, 0.0123, -0.0052)
H9: at (-2.509, -2.068, 0.634); force (-0.0033, 0.0080, 0.0000)
H10: at (3.803, -0.889, 1.176); force (-0.0168, -0.0025, -0.0416)